Torsional energies of CO[C@@H]1CSCS1 (computed, gas phase, the rest relaxed at each angle, atoms numbered as in the SMILES, hydrogens last, machine-learned potential, ±0.004 eV)

| C1-O2-C3-C4 angle (degrees) | energy (eV) |
| --- | --- |
| 0 | 0.311 |
| 30 | 0.163 |
| 60 | 0.078 |
| 90 | 0.130 |
| 120 | 0.238 |
| 150 | 0.156 |
| 180 | 0.006 |
| 210 | 0.045 |
| 240 | 0.136 |
| 270 | 0.119 |
| 300 | 0.136 |
| 330 | 0.287 |